Computed conformers (isolated molecules, atoms numbered as in the SMILES, hydrogens last, from a machine-learned potential, ±0.004 eV)

**O=C(O)C/C=C/C=C\C=C/[SiH3]**

conformer	shape	ΔE (eV)
1	O1-C2-O3-H12 0°; O1-C2-C4-C5 13°; C2-C4-C5-C6 127°; C5-C6-C7-C8 179°; C7-C8-C9-C10 180°	0.000
2	O1-C2-O3-H12 -1°; O1-C2-C4-C5 -25°; C2-C4-C5-C6 0°; C5-C6-C7-C8 -179°; C7-C8-C9-C10 -179°	0.057
3	O1-C2-O3-H12 -1°; O1-C2-C4-C5 -24°; C2-C4-C5-C6 -4°; C5-C6-C7-C8 -180°; C7-C8-C9-C10 179°	0.058
4	O1-C2-O3-H12 0°; O1-C2-C4-C5 -15°; C2-C4-C5-C6 -131°; C5-C6-C7-C8 -173°; C7-C8-C9-C10 50°	0.092
5	O1-C2-O3-H12 0°; O1-C2-C4-C5 -4°; C2-C4-C5-C6 -120°; C5-C6-C7-C8 -42°; C7-C8-C9-C10 174°	0.107

**O=C(O)C/C=C/C=C\C=C\[SiH3]**

conformer	shape	ΔE (eV)
1	O1-C2-O3-H12 0°; O1-C2-C4-C5 -10°; C2-C4-C5-C6 -128°; C5-C6-C7-C8 -179°; C7-C8-C9-C10 179°	0.000
2	O1-C2-O3-H12 -1°; O1-C2-C4-C5 121°; C2-C4-C5-C6 -117°; C5-C6-C7-C8 180°; C7-C8-C9-C10 180°	0.014
3	O1-C2-O3-H12 0°; O1-C2-C4-C5 1°; C2-C4-C5-C6 119°; C5-C6-C7-C8 43°; C7-C8-C9-C10 -174°	0.109
4	O1-C2-O3-H12 0°; O1-C2-C4-C5 -6°; C2-C4-C5-C6 -129°; C5-C6-C7-C8 43°; C7-C8-C9-C10 -175°	0.138

**O=C(O)C/C=C/C=C\C=C/c1ccc(F)cc1**

conformer	shape	ΔE (eV)
1	O1-C2-O3-H18 1°; O1-C2-C4-C5 16°; C2-C4-C5-C6 131°; C5-C6-C7-C8 -179°; C7-C8-C9-C10 -173°	0.000
2	O1-C2-O3-H18 0°; O1-C2-C4-C5 -13°; C2-C4-C5-C6 -130°; C5-C6-C7-C8 -179°; C7-C8-C9-C10 -172°	0.001
3	O1-C2-O3-H18 -1°; O1-C2-C4-C5 124°; C2-C4-C5-C6 -118°; C5-C6-C7-C8 179°; C7-C8-C9-C10 171°	0.013
4	O1-C2-O3-H18 -3°; O1-C2-C4-C5 26°; C2-C4-C5-C6 113°; C5-C6-C7-C8 162°; C7-C8-C9-C10 -45°	0.034

**O=C(O)C/C=C/C=C/C=C\c1ccco1**

conformer	shape	ΔE (eV)
1	O1-C2-O3-H16 0°; O1-C2-C4-C5 12°; C2-C4-C5-C6 129°; C5-C6-C7-C8 179°; C7-C8-C9-C10 179°	0.000
2	O1-C2-O3-H16 1°; O1-C2-C4-C5 16°; C2-C4-C5-C6 130°; C5-C6-C7-C8 180°; C7-C8-C9-C10 -175°	0.050
3	O1-C2-O3-H16 -1°; O1-C2-C4-C5 124°; C2-C4-C5-C6 -117°; C5-C6-C7-C8 179°; C7-C8-C9-C10 175°	0.062
4	O1-C2-O3-H16 -1°; O1-C2-C4-C5 -23°; C2-C4-C5-C6 -6°; C5-C6-C7-C8 178°; C7-C8-C9-C10 172°	0.122
5	O1-C2-O3-H16 177°; O1-C2-C4-C5 -150°; C2-C4-C5-C6 -107°; C5-C6-C7-C8 179°; C7-C8-C9-C10 179°	0.135

**O=C(O)C/C=C/C=C\C=C/c1ccco1**

conformer	shape	ΔE (eV)
1	O1-C2-O3-H16 0°; O1-C2-C4-C5 12°; C2-C4-C5-C6 128°; C5-C6-C7-C8 179°; C7-C8-C9-C10 -179°	0.000
2	O1-C2-O3-H16 0°; O1-C2-C4-C5 10°; C2-C4-C5-C6 133°; C5-C6-C7-C8 -178°; C7-C8-C9-C10 -169°	0.033
3	O1-C2-O3-H16 1°; O1-C2-C4-C5 -121°; C2-C4-C5-C6 120°; C5-C6-C7-C8 -178°; C7-C8-C9-C10 -170°	0.047
4	O1-C2-O3-H16 -1°; O1-C2-C4-C5 -26°; C2-C4-C5-C6 -2°; C5-C6-C7-C8 -180°; C7-C8-C9-C10 -178°	0.062
5	O1-C2-O3-H16 1°; O1-C2-C4-C5 46°; C2-C4-C5-C6 -4°; C5-C6-C7-C8 179°; C7-C8-C9-C10 169°	0.095

**O=C/C=C/C=C/C=C/B(O)O**

conformer	shape	ΔE (eV)
1	O1-C2-C3-C4 -180°; C3-C4-C5-C6 -180°; C5-C6-C7-C8 180°; C7-C8-B9-O10 0°; C8-B9-O10-H19 -179°	0.000
2	O1-C2-C3-C4 179°; C3-C4-C5-C6 18°; C5-C6-C7-C8 -179°; C7-C8-B9-O10 1°; C8-B9-O10-H19 0°	0.159
3	O1-C2-C3-C4 -1°; C3-C4-C5-C6 179°; C5-C6-C7-C8 179°; C7-C8-B9-O10 -1°; C8-B9-O10-H19 180°	0.177